**Computed bond strengths (gas phase, 298.15 K, some bonds left out, machine-learned potential, ±3 kJ/mol)**

**COCc1ccc(-c2ccc([N+](=O)[O-])cc2)[nH]1**

| bond | radicals formed | bond dissociation enthalpy (kJ/mol) |
| --- | --- | --- |
| C-O | methoxy radical (C[O]) + [CH2]c1ccc(-c2ccc([N+](=O)[O-])cc2)[nH]1 | 291.4 |
| C-N | COCc1ccc(-c2cc[c]cc2)[nH]1 + O=[N+][O-] | 311.7 |
| C-H | CO[CH]c1ccc(-c2ccc([N+](=O)[O-])cc2)[nH]1 + hydrogen atom ([H]) | 341.1 |
| C-O | methyl radical ([CH3]) + [O]Cc1ccc(-c2ccc([N+](=O)[O-])cc2)[nH]1 | 351.6 |
| N-H | COCC1=CC=C(c2ccc([N+](=O)[O-])cc2)[N]1 + hydrogen atom ([H]) | 369.4 |
| C-H | [CH2]OCc1ccc(-c2ccc([N+](=O)[O-])cc2)[nH]1 + hydrogen atom ([H]) | 405.3 |
| C-C | [CH2]OC + O=[N+]([O-])c1ccc(-c2cc[c][nH]2)cc1 | 453.4 |
| C-H | COCc1ccc(-c2[c]cc([N+](=O)[O-])cc2)[nH]1 + hydrogen atom ([H]) | 471.6 |
| C-H | COCc1ccc(-c2c[c]c([N+](=O)[O-])cc2)[nH]1 + hydrogen atom ([H]) | 483.2 |
| C-H | COCc1c[c]c(-c2ccc([N+](=O)[O-])cc2)[nH]1 + hydrogen atom ([H]) | 497.8 |
| C-H | COCc1[c]cc(-c2ccc([N+](=O)[O-])cc2)[nH]1 + hydrogen atom ([H]) | 501.2 |
| C-C | COCc1cc[c][nH]1 + O=[N+]([O-])c1cc[c]cc1 | 534.1 |

**COc1ccc(-c2ccc(C(C)C)[nH]2)cc1**

| bond | radicals formed | bond dissociation enthalpy (kJ/mol) |
| --- | --- | --- |
| C-O | methyl radical ([CH3]) + CC(C)c1ccc(-c2ccc([O])cc2)[nH]1 | 246.0 |
| C-C | C[CH]c1ccc(-c2ccc(OC)cc2)[nH]1 + methyl radical ([CH3]) | 306.4 |
| C-H | COc1ccc(-c2ccc([C](C)C)[nH]2)cc1 + hydrogen atom ([H]) | 345.1 |
| N-H | COc1ccc(C2=CC=C(C(C)C)[N]2)cc1 + hydrogen atom ([H]) | 350.2 |
| C-H | [CH2]Oc1ccc(-c2ccc(C(C)C)[nH]2)cc1 + hydrogen atom ([H]) | 407.4 |
| C-H | [CH2]C(C)c1ccc(-c2ccc(OC)cc2)[nH]1 + hydrogen atom ([H]) | 423.9 |
| C-O | methoxy radical (C[O]) + CC(C)c1ccc(-c2cc[c]cc2)[nH]1 | 425.0 |
| C-C | COc1ccc(-c2cc[c][nH]2)cc1 + isopropyl radical (C[CH]C) | 454.3 |
| C-H | COc1c[c]c(-c2ccc(C(C)C)[nH]2)cc1 + hydrogen atom ([H]) | 465.7 |
| C-H | COc1[c]cc(-c2ccc(C(C)C)[nH]2)cc1 + hydrogen atom ([H]) | 470.2 |
| C-H | COc1ccc(-c2[c]cc(C(C)C)[nH]2)cc1 + hydrogen atom ([H]) | 497.8 |
| C-H | COc1ccc(-c2c[c]c(C(C)C)[nH]2)cc1 + hydrogen atom ([H]) | 498.7 |
| C-C | COc1cc[c]cc1 + CC(C)c1cc[c][nH]1 | 531.4 |

**COc1ccc(-c2ccc(CC(=O)O)[nH]2)cc1**

| bond | radicals formed | bond dissociation enthalpy (kJ/mol) |
| --- | --- | --- |
| C-O | methyl radical ([CH3]) + [O]c1ccc(-c2ccc(CC(=O)O)[nH]2)cc1 | 247.6 |
| C-H | COc1ccc(-c2ccc([CH]C(=O)O)[nH]2)cc1 + hydrogen atom ([H]) | 304.7 |
| C-C | [CH2]c1ccc(-c2ccc(OC)cc2)[nH]1 + O=[C]O | 323.9 |
| N-H | COc1ccc(C2=CC=C(CC(=O)O)[N]2)cc1 + hydrogen atom ([H]) | 360.5 |
| C-H | [CH2]Oc1ccc(-c2ccc(CC(=O)O)[nH]2)cc1 + hydrogen atom ([H]) | 407.5 |
| C-O | methoxy radical (C[O]) + O=C(O)Cc1ccc(-c2cc[c]cc2)[nH]1 | 425.7 |
| C-C | COc1ccc(-c2cc[c][nH]2)cc1 + [CH2]C(=O)O | 451.3 |
| C-O | COc1ccc(-c2ccc(C[C]=O)[nH]2)cc1 + hydroxyl radical ([OH]) | 459.3 |
| C-H | COc1c[c]c(-c2ccc(CC(=O)O)[nH]2)cc1 + hydrogen atom ([H]) | 467.7 |
| C-H | COc1[c]cc(-c2ccc(CC(=O)O)[nH]2)cc1 + hydrogen atom ([H]) | 470.4 |
| C-H | COc1ccc(-c2[c]cc(CC(=O)O)[nH]2)cc1 + hydrogen atom ([H]) | 498.4 |
| C-H | COc1ccc(-c2c[c]c(CC(=O)O)[nH]2)cc1 + hydrogen atom ([H]) | 498.9 |
| C-C | COc1cc[c]cc1 + O=C(O)Cc1cc[c][nH]1 | 532.6 |

**COc1ccc(-c2ccc[nH]2)cc1**

| bond | radicals formed | bond dissociation enthalpy (kJ/mol) |
| --- | --- | --- |
| C-O | methyl radical ([CH3]) + [O]c1ccc(-c2ccc[nH]2)cc1 | 249.9 |
| N-H | COc1ccc(C2=CC=C[N]2)cc1 + hydrogen atom ([H]) | 362.0 |
| C-H | [CH2]Oc1ccc(-c2ccc[nH]2)cc1 + hydrogen atom ([H]) | 407.9 |
| C-O | methoxy radical (C[O]) + [c]1ccc(-c2ccc[nH]2)cc1 | 426.1 |
| C-H | COc1c[c]c(-c2ccc[nH]2)cc1 + hydrogen atom ([H]) | 465.9 |
| C-H | COc1[c]cc(-c2ccc[nH]2)cc1 + hydrogen atom ([H]) | 470.5 |
| C-H | COc1ccc(-c2[c]cc[nH]2)cc1 + hydrogen atom ([H]) | 498.4 |
| C-H | COc1ccc(-c2c[c]c[nH]2)cc1 + hydrogen atom ([H]) | 499.2 |
| C-H | COc1ccc(-c2cc[c][nH]2)cc1 + hydrogen atom ([H]) | 501.0 |
| C-C | COc1cc[c]cc1 + [c]1ccc[nH]1 | 531.5 |